Reaction energies (computed, gas phase, 298.15 K, ±0.6 kcal/mol):

{"reaction": "COCC(Br)CB(O)O + C → CB(O)O + COCC(C)Br", "type": "exchange of groups with methane", "delta_h_kcal_per_mol": 3.2}
{"reaction": "COCC(Br)CB(O)O + ClCl → OB(O)CC(Br)COCCl + Cl", "type": "chlorination of a saturated carbon", "delta_h_kcal_per_mol": -31.1}
{"reaction": "COCC(Br)CB(O)O + ClCl → COCC(Br)C(Cl)B(O)O + Cl", "type": "chlorination of a saturated carbon", "delta_h_kcal_per_mol": -27.8}
{"reaction": "COCC(Br)CB(O)O + Cl → COCC(Cl)CB(O)O + Br", "type": "exchange of bromine for chlorine", "delta_h_kcal_per_mol": 3.3}